Calculated positions (Å) and forces (eV/Å, ±0.009), distorted molecules. Atoms in the order of the SMILES, hydrogens last

N#CC[C@@H](Cl)CCS:

Energy above the relaxed shape: 1.75 eV

atom,x (Å),y (Å),z (Å),Fx (eV/Å),Fy (eV/Å),Fz (eV/Å)
N1,-3.02,-1.32,-0.26,-2.53,-3.99,0.63
C2,-2.41,-0.40,-0.44,1.95,2.53,-0.38
C3,-1.68,0.81,-0.57,0.23,3.11,2.12
C4,-0.16,0.66,-0.67,-1.67,2.90,8.24
Cl5,0.61,2.21,-0.90,0.19,0.38,-0.49
C6,0.37,0.04,0.75,0.12,-1.83,-3.26
C7,1.90,-0.40,0.62,-1.39,2.05,4.20
S8,2.25,-1.46,-0.67,-0.94,-3.88,-0.45
H9,-1.91,1.46,0.40,0.34,-1.17,-2.09
H10,-2.05,1.35,-1.43,-0.12,0.32,-0.19
H11,-0.02,0.02,-1.35,2.06,-4.65,-5.75
H12,-0.21,-0.91,0.92,0.40,0.87,-0.12
H13,0.14,0.72,1.53,0.19,0.72,0.71
H14,2.20,-0.79,1.69,-0.26,0.71,-2.24
H15,2.46,0.52,0.41,0.08,-0.27,0.24
H16,1.53,-2.66,-0.11,1.35,2.20,-1.16

CCC(=O)/C=C(\O)C(F)(F)F:

Energy above the relaxed shape: 3.50 eV

atom,x (Å),y (Å),z (Å),Fx (eV/Å),Fy (eV/Å),Fz (eV/Å)
C1,-2.42,-1.41,1.35,1.34,-0.99,1.38
C2,-0.95,-0.91,1.25,-2.82,-1.88,4.03
C3,-0.68,-0.25,0.02,6.52,-1.05,3.06
O4,-1.42,-0.15,-0.90,-2.44,1.16,-3.73
C5,0.79,0.07,0.05,-0.87,4.37,-5.82
C6,1.15,0.96,-1.06,-0.39,-2.73,2.12
O7,0.45,1.18,-2.14,-3.04,-1.39,0.99
C8,2.56,1.55,-1.24,-3.06,-13.22,2.35
F9,3.11,0.96,-2.24,1.93,-4.19,-4.12
F10,2.55,2.62,-1.61,-0.13,16.25,-1.47
F11,3.28,1.12,-0.25,1.73,1.25,3.25
H12,-2.59,-1.99,2.29,0.20,0.56,-0.63
H13,-2.62,-2.06,0.54,0.02,-0.79,-0.78
H14,-3.14,-0.67,1.26,-1.07,1.58,0.13
H15,-0.66,-0.24,2.11,-0.42,-0.54,-0.89
H16,-0.35,-1.83,1.43,0.18,0.85,-0.70
H17,1.54,0.10,0.79,0.03,-0.60,1.33
H18,-0.52,0.65,-1.92,2.30,1.36,-0.49